Computed acidities (gas phase, 298.15 K, from a machine-learned potential, ±0.5 kcal/mol)

**CSSCOC(C)=O**

ion formed	atom	deprotonation enthalpy (kcal/mol)
[CH2-]C(=O)OCSSC	C	361.8

**CSSCS**

ion formed	atom	deprotonation enthalpy (kcal/mol)
CSSC[S-]	S	341.5

**CSSCS(C)(=O)=O**

ion formed	atom	deprotonation enthalpy (kcal/mol)
CSS[CH-]S(C)(=O)=O	C	345.4
[CH2-]S(=O)(=O)CSSC	C	359.2